Bond lengths and angles, computed (isolated molecules, atoms numbered as in the SMILES, hydrogens last)

C#CC/C(C=O)=N\C

| bond | length (Å) |
| --- | --- |
| C1#C2 | 1.205 |
| C2-C3 | 1.461 |
| C3-C4 | 1.515 |
| C4-C5 | 1.495 |
| C5=O6 | 1.208 |
| C4=N7 | 1.273 |
| N7-C8 | 1.449 |

| angle | value (degrees) |
| --- | --- |
| C1-C2-C3 | 178.6 |
| C2-C3-C4 | 112.0 |
| C3-C4-C5 | 117.3 |
| C3-C4-N7 | 128.2 |
| C5-C4-N7 | 114.5 |
| C4-C5-O6 | 123.5 |
| C4-N7-C8 | 119.8 |

CS(=O)(=O)c1ccc(F)cn1

| bond | length (Å) |
| --- | --- |
| C1-S2 | 1.761 |
| S2=O3 | 1.434 |
| S2=O4 | 1.430 |
| S2-C5 | 1.783 |
| C5:C6 | 1.387 |
| C6:C7 | 1.389 |
| C7:C8 | 1.381 |
| C8-F9 | 1.335 |
| C8:C10 | 1.388 |
| C10:N11 | 1.330 |
| N11:C5 | 1.330 |

| angle | value (degrees) |
| --- | --- |
| C1-S2-O3 | 109.1 |
| C1-S2-O4 | 108.3 |
| C1-S2-C5 | 102.9 |
| O3-S2-O4 | 120.2 |
| O3-S2-C5 | 106.6 |
| O4-S2-C5 | 108.3 |
| S2-C5-C6 | 119.2 |
| S2-C5-N11 | 115.7 |
| C6-C5-N11 | 125.0 |
| C5-C6-C7 | 117.7 |
| C6-C7-C8 | 117.2 |
| C7-C8-F9 | 119.8 |
| C7-C8-C10 | 121.3 |
| F9-C8-C10 | 118.9 |

C#Cn1c([Si@](CN)(CF)[C@@H](C#N)B(O)O)nc(Cl)c1C(F)F

| bond | length (Å) |
| --- | --- |
| C1#C2 | 1.202 |
| C2-N3 | 1.353 |
| N3:C4 | 1.382 |
| C4-Si5 | 1.876 |
| Si5-C6 | 1.865 |
| C6-N7 | 1.469 |
| Si5-C8 | 1.877 |
| C8-F9 | 1.408 |
| Si5-C10 | 1.904 |
| C10-C11 | 1.448 |
| C11#N12 | 1.159 |
| C10-B13 | 1.585 |
| B13-O14 | 1.355 |
| B13-O15 | 1.358 |
| C4:N16 | 1.322 |
| N16:C17 | 1.361 |
| C17-Cl18 | 1.705 |
| C17:C19 | 1.367 |
| C19-C20 | 1.479 |
| C20-F21 | 1.358 |
| C20-F22 | 1.359 |
| C19:N3 | 1.384 |

| angle | value (degrees) |
| --- | --- |
| C1-C2-N3 | 175.7 |
| C2-N3-C4 | 124.8 |
| C2-N3-C19 | 127.7 |
| C4-N3-C19 | 107.5 |
| N3-C4-Si5 | 127.2 |
| N3-C4-N16 | 110.3 |
| Si5-C4-N16 | 122.5 |
| C4-Si5-C6 | 111.6 |
| C4-Si5-C8 | 103.9 |
| C4-Si5-C10 | 110.6 |
| C6-Si5-C8 | 111.9 |
| C6-Si5-C10 | 110.7 |
| C8-Si5-C10 | 107.8 |
| Si5-C6-N7 | 108.1 |

C=C[C@H]1CC[C@H](CO)C1

| bond | length (Å) |
| --- | --- |
| C1=C2 | 1.332 |
| C2-C3 | 1.491 |
| C3-C4 | 1.531 |
| C4-C5 | 1.529 |
| C5-C6 | 1.547 |
| C6-C7 | 1.513 |
| C7-O8 | 1.421 |
| C6-C9 | 1.541 |
| C9-C3 | 1.534 |

| angle | value (degrees) |
| --- | --- |
| C1-C2-C3 | 125.0 |
| C2-C3-C4 | 114.3 |
| C2-C3-C9 | 113.9 |
| C4-C3-C9 | 101.7 |
| C3-C4-C5 | 103.3 |
| C4-C5-C6 | 105.5 |
| C5-C6-C7 | 110.6 |
| C5-C6-C9 | 105.4 |
| C7-C6-C9 | 112.2 |
| C6-C7-O8 | 108.5 |
| C6-C9-C3 | 105.3 |